Calculated positions (Å), a relaxed molecule. Atoms in the order of the SMILES, hydrogens last

# O=C(Cc1cccs1)NCOC(F)(F)F

{"atoms": ["O", "C", "C", "C", "C", "C", "C", "S", "N", "C", "O", "C", "F", "F", "F", "H", "H", "H", "H", "H", "H", "H", "H"],
 "positions": [[2.249, -1.085, -1.724], [1.404, -0.891, -0.875], [0.746, -2.054, -0.14], [-0.115, -1.702, 1.03], [-1.456, -1.425, 1.033], [-1.948, -1.063, 2.317], [-0.968, -1.071, 3.268], [0.546, -1.516, 2.607], [0.976, 0.358, -0.522], [1.414, 1.505, -1.229], [0.532, 1.858, -2.318], [-0.488, 2.652, -1.981], [-0.085, 3.863, -1.577], [-1.273, 2.804, -3.028], [-1.222, 2.152, -0.972], [0.148, -2.575, -0.887], [1.552, -2.731, 0.139], [-2.066, -1.483, 0.143], [-2.977, -0.818, 2.525], [-1.058, -0.85, 4.318], [0.224, 0.437, 0.142], [1.506, 2.357, -0.561], [2.359, 1.276, -1.706]]}

Bonds of each atom but hydrogen, with their lengths:
O1: C2 1.213
C2: O1 1.213, C3 1.525, N9 1.367
C3: C2 1.525, C4 1.495, H16 1.090, H17 1.089
C4: C3 1.495, C5 1.369, S8 1.720
C5: C4 1.369, C6 1.422, H18 1.081
C6: C5 1.422, C7 1.366, H19 1.078
C7: C6 1.366, S8 1.711, H20 1.077
S8: C4 1.720, C7 1.711
N9: C2 1.367, C10 1.417, H21 1.006
C10: N9 1.417, O11 1.445, H22 1.087, H23 1.083
O11: C10 1.445, C12 1.336
C12: O11 1.336, F13 1.339, F14 1.317, F15 1.344
F13: C12 1.339
F14: C12 1.317
F15: C12 1.344